## Acidities (computed, isolated molecules, 298.15 K, machine-learned potential, ±2 kJ/mol)

### O=C1OC(CO)CC1Cc1ccccc1

ion formed: atom | deprotonation enthalpy (kJ/mol)
O=C1OC(CO)C[C-]1Cc1ccccc1: C | 1502.6
O=C1OC(C[O-])CC1Cc1ccccc1: O | 1512.3

### O=C1OC(CO)CC1F

O=C1OC(C[O-])CC1F: O | 1487.7
O=C1OC(CO)C[C-]1F: C | 1519.5